**Computed geometry and vibrations (isolated molecules, Å, at the energy minimum)**

**C[S@](=O)/C=C/C=C\[N+](=O)[O-], C5H7NO3S**

17
C5H7NO3S
C 0.5879 -1.2305 0.9984
H -0.3734 2.9924 -0.4606
O -2.0481 -2.1925 0.5733
H -0.0112 3.7256 -2.0515
S 0.3321 1.3991 -2.0812
C 0.8898 0.5117 -0.6519
C -0.0238 -2.1958 1.6967
H 0.4377 -2.7154 2.5187
H 1.8916 0.7386 -0.3046
O -1.7358 -3.5834 2.2116
H 1.3297 3.2708 -0.9667
C 0.3228 3.0195 -1.2956
H -0.8644 -0.6212 -0.5444
H 1.5949 -1.0137 1.3369
O -1.0749 1.0225 -2.3188
C 0.1149 -0.4452 -0.1248
N -1.3698 -2.6826 1.4644

Frequencies (harmonic, cm-1): 28, 38, 80, 115, 177, 204, 233, 273, 318, 352, 367, 439, 516, 609, 685, 691, 747, 813, 820, 849, 936, 953, 975, 979, 1021, 1108, 1137, 1196, 1269, 1299, 1331, 1373, 1408, 1454, 1473, 1580, 1622, 1686, 3045, 3153, 3160, 3162, 3165, 3227, 3257
Zero-point energy: 76.2 kcal/mol
Entropy at 298.15 K (vibrations below 60 cm^-1 counted as 60): 432.9 J/(mol K)
Rotational constants (GHz): 3.150, 0.450, 0.413

**OCCCCCS, C5H12OS**

19
C5H12OS
H -2.8740 0.6003 -1.9685
C -0.1282 0.0778 0.1071
C 1.3248 0.5307 0.0987
H 1.5839 0.5181 2.2289
H -0.8241 1.6335 -1.1941
H 1.8333 0.1182 -0.7755
C -0.8856 0.5428 -1.1269
S -2.6812 -1.6216 -1.2952
H -2.1761 -2.0061 -0.1193
H 3.0991 0.5011 1.3100
H 2.5782 -1.5834 2.1671
C 2.0783 0.1111 1.3404
H -0.4120 0.1386 -2.0240
H -0.1549 -1.0097 0.1763
H 1.3751 1.6197 0.0174
H -2.8475 0.5163 -0.2154
H -0.6228 0.4675 1.0034
C -2.3569 0.1560 -1.1190
O 2.0905 -1.3109 1.3890

Frequencies (harmonic, cm-1): 48, 65, 118, 150, 184, 242, 266, 284, 328, 448, 501, 678, 728, 766, 846, 897, 948, 974, 1026, 1082, 1091, 1113, 1127, 1167, 1221, 1264, 1275, 1310, 1318, 1340, 1343, 1387, 1418, 1457, 1475, 1482, 1484, 1509, 1528, 2714, 2999, 3011, 3016, 3028, 3045, 3056, 3071, 3075, 3100, 3112, 3859
Zero-point energy: 104.3 kcal/mol
Entropy at 298.15 K (vibrations below 60 cm^-1 counted as 60): 402.3 J/(mol K)
Rotational constants (GHz): 4.202, 0.801, 0.702

**COC(=O)c1ccc2c(N)c[nH]c2c1, C10H10N2O2**

24
C10H10N2O2
C -1.0357 2.1655 -0.9292
H 2.1687 -1.2260 -0.9867
N 2.0231 -3.5115 1.0073
C 0.9688 -2.6306 1.3024
H -1.9567 0.7270 1.0574
H 1.1876 0.8736 -1.8469
H -1.6943 -1.5579 2.7337
C 1.2827 -0.8082 -0.5284
H 2.8857 -3.0185 0.8300
H -0.1345 -3.5136 3.0112
C 0.7330 0.3615 -1.0134
O -0.3518 2.6968 -1.9573
C -0.5039 -0.8913 1.1192
O -2.0314 2.6756 -0.4728
C 0.6682 -1.4471 0.5574
C -0.4315 0.9061 -0.4314
H -0.9248 4.6716 -1.6774
H -1.9131 3.7549 -2.8240
C -0.0027 -2.7562 2.2582
C -0.9022 3.9170 -2.4592
N -0.9030 -1.7099 2.1400
H -0.2468 4.2207 -3.2674
H 2.1790 -4.1851 1.7410
C -1.0643 0.2855 0.6364

Frequencies (harmonic, cm-1): 48, 71, 128, 142, 154, 168, 210, 234, 240, 263, 294, 350, 398, 429, 454, 529, 592, 598, 608, 611, 734, 753, 756, 777, 784, 798, 829, 839, 913, 928, 970, 1027, 1075, 1100, 1125, 1140, 1182, 1186, 1221, 1252, 1266, 1318, 1338, 1373, 1392, 1467, 1478, 1496, 1497, 1509, 1542, 1606, 1627, 1662, 1678, 1769, 3064, 3145, 3176, 3186, 3202, 3225, 3257, 3534, 3630, 3704
Zero-point energy: 118.7 kcal/mol
Entropy at 298.15 K (vibrations below 60 cm^-1 counted as 60): 462.4 J/(mol K)
Rotational constants (GHz): 2.086, 0.357, 0.305

**C=C(C)/C(=C/c1ncco1)CCc1ncncn1, C13H14N4O**

32
C13H14N4O
H 1.6554 2.4439 2.1391
H -0.2629 -0.0155 3.4804
O -1.7439 -3.3972 0.8452
H 1.7841 4.2962 -1.8062
H -0.1007 1.7355 3.3610
C 0.5904 -0.0197 -1.7535
H -0.3364 -0.5626 -1.9192
C -0.3338 0.8338 2.8002
N -0.4072 -3.0034 -0.8915
H -2.5798 -5.2048 0.2379
H 2.2771 1.5749 0.6421
C -0.8280 -2.5724 0.2627
C 0.6108 0.6881 1.6384
N 1.2992 2.2957 -1.8353
C 0.4406 -0.4654 0.7349
H -1.3679 0.8985 2.4597
C 1.5701 1.6109 1.4554
H 2.2434 -0.0764 -0.3655
N -0.1823 4.0496 -1.2379
C -1.8906 -4.4284 -0.0319
H 1.4951 -1.6326 -0.6986
C -0.5074 -1.3863 1.0238
H 1.2495 -0.1598 -2.6089
C 0.2958 1.4366 -1.6113
N -0.9345 1.7980 -1.2310
H -0.9372 -4.7928 -1.9706
H -2.0866 3.4342 -0.7459
C 0.9975 3.5730 -1.6339
C -1.1040 3.1062 -1.0595
C -1.0819 -4.1974 -1.0879
C 1.2908 -0.5831 -0.5018
H -1.1148 -1.2773 1.9095

Frequencies (harmonic, cm-1): 26, 34, 52, 60, 81, 90, 104, 146, 179, 250, 259, 272, 335, 347, 350, 383, 425, 450, 472, 529, 537, 596, 621, 632, 702, 727, 748, 765, 778, 802, 819, 829, 876, 886, 909, 923, 933, 960, 971, 984, 991, 1012, 1018, 1038, 1043, 1068, 1108, 1118, 1132, 1152, 1173, 1182, 1199, 1220, 1251, 1296, 1305, 1330, 1343, 1380, 1384, 1407, 1424, 1426, 1446, 1468, 1494, 1494, 1505, 1522, 1548, 1585, 1587, 1613, 1656, 1669, 3037, 3077, 3086, 3100, 3133, 3135, 3147, 3162, 3184, 3187, 3215, 3254, 3273, 3307
Zero-point energy: 161.2 kcal/mol
Entropy at 298.15 K (vibrations below 60 cm^-1 counted as 60): 535.1 J/(mol K)
Rotational constants (GHz): 0.815, 0.258, 0.230

**CSc1ccc2cnccc2c1, C10H9NS**

21
C10H9NS
S -2.8164 -0.5825 -1.4659
H -3.6038 0.1241 0.7002
H -4.7121 0.4972 -0.6313
H -0.5863 -1.8505 -2.4981
C -1.1565 -0.4901 -0.9127
H 3.6445 -1.0618 -0.4177
C -0.2265 -1.2665 -1.6615
C 0.6478 0.2624 0.5119
C 2.5074 0.9651 1.8629
C 1.1647 1.0123 1.5929
H 2.9236 1.5340 2.6828
H -1.4087 0.8552 0.7412
C 2.9284 -0.4737 0.1468
H -3.2846 1.5146 -0.3746
H 0.5057 1.6185 2.1997
H 1.8014 -1.8646 -1.9014
C 1.5664 -0.5069 -0.2341
C -3.6712 0.4995 -0.3185
N 3.4018 0.2288 1.1512
C -0.7238 0.2587 0.1560
C 1.0980 -1.2738 -1.3299

Frequencies (harmonic, cm-1): 60, 97, 159, 180, 234, 279, 287, 359, 387, 418, 470, 534, 535, 609, 657, 664, 753, 784, 800, 805, 836, 878, 881, 948, 961, 975, 981, 992, 993, 1057, 1096, 1162, 1186, 1230, 1278, 1296, 1355, 1358, 1382, 1422, 1438, 1477, 1493, 1495, 1524, 1615, 1622, 1666, 3046, 3136, 3146, 3151, 3177, 3178, 3193, 3196, 3200
Zero-point energy: 103.1 kcal/mol
Entropy at 298.15 K (vibrations below 60 cm^-1 counted as 60): 413.0 J/(mol K)
Rotational constants (GHz): 2.185, 0.488, 0.400

**O/N=C(/OC(F)(F)F)c1ccccc1/C=C/c1ccccc1, C16H12F3NO2**

34
C16H12F3NO2
H 2.0231 -0.5714 1.3053
C 2.1238 0.3229 1.9045
F 2.7388 -0.8654 -2.4509
F 1.9217 -2.7561 -3.0448
H -4.5745 1.6530 -1.1593
H -4.7035 -0.0676 -2.9396
C 3.3722 1.5926 3.5333
C -3.7556 0.9632 -1.3065
H -0.5372 2.2077 0.8031
C 0.0177 1.2818 0.9104
C 3.2042 0.4421 2.7657
H 2.5740 3.5262 4.0143
O -1.7909 -3.5116 -1.3823
C -3.8322 -0.0048 -2.3042
H -1.6216 -4.4543 -1.3171
C 1.1820 1.3542 1.7957
F 2.0441 -2.2462 -0.9580
N -0.5440 -3.0272 -1.7904
H 0.1662 -0.7258 0.3317
C 2.4508 2.6267 3.4279
C 1.8109 -1.7645 -2.1759
C -1.6605 -0.8177 -1.6510
H 3.9229 -0.3623 2.8344
C -2.6435 1.0335 -0.4819
C -0.5483 -1.7600 -1.8769
H 4.2176 1.6817 4.2005
C -2.7856 -0.8993 -2.4686
H -2.6171 1.7609 0.3172
C -0.3950 0.1961 0.2387
H -2.8308 -1.6650 -3.2297
O 0.6161 -1.1186 -2.2515
C -1.5680 0.1525 -0.6402
H 0.6533 3.3154 2.4823
C 1.3689 2.5072 2.5637

Frequencies (harmonic, cm-1): 15, 22, 33, 53, 56, 83, 89, 92, 157, 159, 184, 204, 243, 255, 297, 314, 327, 374, 390, 408, 450, 457, 460, 493, 530, 547, 548, 567, 626, 627, 642, 664, 684, 700, 721, 748, 773, 777, 798, 845, 851, 868, 876, 895, 913, 931, 972, 987, 990, 1003, 1006, 1016, 1025, 1050, 1062, 1102, 1105, 1150, 1173, 1179, 1203, 1218, 1231, 1242, 1248, 1286, 1292, 1309, 1322, 1342, 1345, 1357, 1367, 1408, 1483, 1489, 1517, 1535, 1614, 1626, 1648, 1650, 1691, 1726, 3150, 3168, 3172, 3183, 3185, 3192, 3195, 3200, 3202, 3209, 3213, 3838
Zero-point energy: 156.7 kcal/mol
Entropy at 298.15 K (vibrations below 60 cm^-1 counted as 60): 596.1 J/(mol K)
Rotational constants (GHz): 0.355, 0.199, 0.142